Computed proton affinities (gas phase, 298.15 K, ±0.5 kcal/mol)

PC=CBr:

ion formed	atom	proton affinity (kcal/mol)
[PH3+]C=CBr	P	201.1

CC(C)(O)CF:

ion formed	atom	proton affinity (kcal/mol)
CC(C)([OH2+])CF	O	189.4

Clc1ccc(CN=Cc2ccco2)cc1:

ion formed	atom	proton affinity (kcal/mol)
Clc1ccc(C[NH+]=Cc2ccco2)cc1	N	232.5

NC(=O)CCCCC(F)(F)F:

ion formed	atom	proton affinity (kcal/mol)
NC(=[OH+])CCCCC(F)(F)F	O	210.5

CCOC1NC(C)OCCC1C:

ion formed	atom	proton affinity (kcal/mol)
CCOC1[NH2+]C(C)OCCC1C	N	226.3

CC(C)(C)c1ccc2ccc(F)cc2n1:

ion formed	atom	proton affinity (kcal/mol)
CC(C)(C)c1ccc2ccc(F)cc2[nH+]1	N	231.5

CC(=O)c1ccncn1:

ion formed	atom	proton affinity (kcal/mol)
CC(=O)c1ccnc[nH+]1	N	212.6
CC(=O)c1cc[nH+]cn1	N	209.9
CC(=[OH+])c1ccncn1	O	199.3

C[Si](C)(C)CCC=O:

ion formed	atom	proton affinity (kcal/mol)
C[Si](C)(C)CCC=[OH+]	O	194.6